Calculated geometry (gas phase, Å, at the energy minimum)

24
C10H13N
C 0.139 -0.850 1.091
H 0.083 -1.758 0.507
H -1.107 -0.599 -5.132
C 0.272 1.442 2.642
C -1.113 -0.756 -4.054
H 0.113 -1.921 2.943
C 0.159 -0.948 2.471
H 0.199 0.897 -3.595
H 0.318 2.343 3.240
N 0.187 0.097 4.662
H -1.184 -1.828 -3.871
C 0.229 0.198 3.269
H 0.531 -0.778 5.022
C 0.186 0.393 0.448
H 1.022 -0.628 -3.869
H 0.186 -1.460 -1.618
C 0.172 0.551 -1.009
H 0.284 2.505 0.790
C 0.249 1.529 1.257
H 0.602 0.877 5.144
C 0.176 -0.420 -1.929
H -2.008 -0.289 -3.644
H 0.164 1.580 -1.358
C 0.142 -0.176 -3.405
SMILES: CC/C=C/c1ccc(N)cc1

24
C10H13N
H 3.230 -1.461 0.454
H 1.512 1.360 -1.966
H -4.152 0.781 1.694
C 0.073 0.807 -0.446
H -3.873 2.416 1.621
C 1.971 -2.817 -0.629
C 2.245 -1.443 -0.018
H -1.811 3.359 0.800
C -0.746 -0.248 -0.033
C -1.516 2.343 0.570
H -0.482 -1.263 -0.293
H 1.522 -1.229 0.768
C -1.917 -0.019 0.677
C 2.238 -0.349 -1.041
C -0.351 2.105 -0.144
C -2.315 1.280 0.994
H 0.250 2.944 -0.468
N -3.460 1.509 1.761
H -2.533 -0.856 0.981
H 2.031 -3.600 0.126
H 2.696 -3.045 -1.410
H 3.091 -0.331 -1.711
C 1.317 0.611 -1.205
H 0.980 -2.853 -1.081
SMILES: CC/C=C\c1ccc(N)cc1

24
C7H14FNO
H 2.122 0.299 0.807
H -1.187 2.497 -2.064
H 2.213 -2.136 1.297
H 2.502 -1.208 2.769
C 0.240 -0.527 0.256
H -1.764 -1.390 -0.909
F -1.011 -1.482 -2.760
N -1.150 0.484 -1.533
H -0.675 -0.862 0.752
H -0.138 0.367 2.852
C -1.735 -0.771 -1.797
C -0.068 0.625 -0.681
C 0.712 0.811 2.328
H -2.733 -0.634 -2.205
H -0.635 1.428 -3.355
C 1.761 -1.442 2.006
H -2.354 1.461 -2.914
C -1.339 1.530 -2.530
H 0.930 -1.955 2.496
H 0.384 1.729 1.845
H 0.588 -1.365 -0.355
O 0.595 1.643 -0.696
C 1.279 -0.173 1.313
H 1.462 1.070 3.075
SMILES: CC(C)CC(=O)N(C)CF

17
C8H4ClNO3
C 0.003 -0.607 -1.470
C -0.015 1.550 -0.403
C 0.021 -2.533 0.310
C 0.007 -1.189 -0.199
C -0.013 1.020 0.877
O 0.006 -1.104 2.073
C -0.002 -0.359 0.928
Cl 0.034 -3.559 2.883
O -0.012 3.475 -1.670
O -0.034 3.675 0.487
H 0.031 -3.460 -0.233
H -0.010 1.272 -2.521
H 0.009 -1.216 -2.362
H -0.017 1.650 1.751
C 0.020 -2.399 1.655
N -0.021 3.011 -0.540
C -0.008 0.773 -1.565
SMILES: O=[N+]([O-])c1ccc2cc(Cl)oc2c1

37
C14H18N4O
H 1.385 2.950 1.820
C -1.706 0.267 2.226
H -1.139 -0.008 -1.965
C 1.164 2.389 0.910
H -1.891 -0.411 3.047
H -0.352 -1.293 -2.829
C -2.706 0.521 1.290
N 0.930 -2.279 1.524
H -0.601 -3.599 1.730
H 3.787 -0.619 0.023
H 1.151 3.107 0.088
C -1.043 -1.095 -2.005
H 0.306 0.672 2.832
H -3.231 1.601 -0.489
H 3.747 -0.336 -1.726
N -0.884 -2.496 -0.008
C 0.831 -0.911 -0.307
C -1.211 2.004 0.118
C -0.467 0.883 2.104
H -1.017 2.675 -0.710
C -2.388 -1.756 -2.246
C -0.194 -2.814 1.110
N 1.467 -1.288 0.781
H -3.077 -1.534 -1.433
C -2.458 1.396 0.240
H -2.291 -2.838 -2.304
H 2.350 0.764 1.395
C 3.710 0.142 -0.749
H -2.819 -1.394 -3.177
C 2.420 0.919 -0.603
H 2.370 1.722 -1.337
C -0.202 1.752 1.043
N 2.281 1.480 0.685
H -3.670 0.041 1.382
C -0.378 -1.533 -0.738
H 4.547 0.830 -0.657
O 1.280 0.086 -1.067
SMILES: CCc1ncnnc1O[C@H](C)NCc1ccccc1

38
C10H24N3P
H -1.394 -1.633 -1.911
H -1.072 0.613 1.596
N -0.270 0.011 1.733
H 1.249 1.174 0.018
H 1.812 -1.033 0.902
H 3.236 2.370 -1.298
N 1.070 -1.678 0.661
P 1.066 1.824 -2.323
H 1.062 -2.394 1.373
H 0.544 -1.132 3.263
H 0.825 4.224 -2.155
H -2.275 -1.545 0.512
H -0.505 0.180 3.785
C -0.283 -0.177 -0.729
H 1.018 3.519 -0.537
H -0.538 3.418 -1.386
H -2.277 -3.236 2.251
H 1.832 -0.066 -1.096
H -1.377 1.611 -0.082
H -0.280 -0.631 -2.834
C 1.015 0.634 -0.904
H -2.358 -1.087 3.154
H -1.597 1.175 -1.768
H 0.349 -1.939 -1.818
C 0.542 3.390 -1.511
H 3.115 2.958 -2.968
C -1.489 0.766 -0.761
H 3.404 1.246 -2.662
C -0.200 -0.964 0.624
H -0.537 -3.217 2.380
C -1.405 -2.588 2.167
C -0.389 -0.611 3.046
N -1.469 -1.571 3.210
C 2.879 2.129 -2.301
C -0.411 -1.162 -1.892
H -2.420 0.249 -0.526
C -1.318 -2.012 0.752
H -1.154 -2.817 0.035
SMILES: CP(C)CC(C)(C)[C@]1(N)CCNCN1